Bonds broken and formed (computed, gas phase, 298.15 K, bond dissociation enthalpies in kJ/mol, ±2 kJ/mol)

C#CCOC(=O)C(N)S(C)(=O)=O + hydrogen peroxide, OO → CS(=O)(=O)C(N)C(=O)OCO + hydroxyacetylene, C#CO: ΔH -215.5 kJ/mol
  broken: C-C in C#CCOC(=O)C(N)S(C)(=O)=O 509.7, O-O in hydrogen peroxide, OO 209.5
  formed: C-O in CS(=O)(=O)C(N)C(=O)OCO 422.4, C-O in hydroxyacetylene, C#CO 512.3